# Electron affinities of radicals (calculated, gas phase, 298.15 K, machine-learned potential, ±0.5 kcal/mol)

radical: anion, electron affinity (kcal/mol)
Cn1nccc1N[O]: Cn1nccc1N[O-], 27.4
CSC1CCC[N]C1: CSC1CCC[N-]C1, 24.2
[N-]=[N+]=CC1CC([NH])CO1: [N-]=[N+]=CC1CC([NH-])CO1, 32.2
COC1CCCC([NH])N1: COC1CCCC([NH-])N1, 26.3
COC1CCCC(N)[N]1: COC1CCCC(N)[N-]1, 31.1
COC(=O)[CH]PCO: COC(=O)[CH-]PCO, 55.8
COC(=O)CPC[O]: COC(=O)CPC[O-], 52.5
[CH2]S(=O)C1CCCC1=O: [CH2-]S(=O)C1CCCC1=O, 47.6
CS(=O)[C]1CCCC1=O: CS(=O)[C-]1CCCC1=O, 55.9
CS(=O)C1CC[CH]C1=O: CS(=O)C1CC[CH-]C1=O, 53.5